Reaction energies (calculated, isolated molecules, 298.15 K, from a machine-learned potential, ±3 kJ/mol):

| reaction | type | reaction enthalpy (kJ/mol) |
| --- | --- | --- |
| ammonia, N + O=C(O)c1c[nH]c2cc(Br)ccc12 ⇌ NC(=O)c1c[nH]c2cc(Br)ccc12 + water, O | reverse of the hydrolysis of the C(=O)-N bond | 5.0 |
| NC(=O)c1c[nH]c2cc(Br)c(Cl)cc12 + hydrogen chloride, Cl ⇌ NC(=O)c1c[nH]c2cc(Br)ccc12 + chlorine, ClCl | reverse of the chlorination of the aromatic ring | 111.3 |
| NC(=O)c1c[nH]c2cc(Br)cc([N+](=O)[O-])c12 + water, O ⇌ NC(=O)c1c[nH]c2cc(Br)ccc12 + nitric acid, O[N+](=O)[O-] | reverse of the nitration of the aromatic ring with nitric acid | 100.0 |
| NC(=O)c1c[nH]c2cc(Cl)ccc12 + hydrogen bromide, Br ⇌ NC(=O)c1c[nH]c2cc(Br)ccc12 + hydrogen chloride, Cl | reverse of the exchange of bromine for chlorine | -4.8 |